Computed conformers (isolated molecules, atoms numbered as in the SMILES, hydrogens last, from a machine-learned potential, ±0.4 kJ/mol)

CC[P@H]c1ccco1

conformer	shape	energy above the lowest (kJ/mol)
1	C1-C2-P3-C4 -72°; C2-P3-C4-C5 128°	0.0
2	C1-C2-P3-C4 165°; C2-P3-C4-C5 128°	1.7
3	C1-C2-P3-C4 48°; C2-P3-C4-C5 109°	2.7
4	C1-C2-P3-C4 50°; C2-P3-C4-C5 -100°	4.3
5	C1-C2-P3-C4 170°; C2-P3-C4-C5 -93°	7.4

17
CC[P@H]c1ccco1 conformer 1, 0.0 kJ/mol
C 1.58 -0.04 -1.76
C 0.42 0.94 -1.76
P 0.24 1.76 -0.11
C -0.41 0.38 0.85
C 0.01 -0.14 2.03
C -0.84 -1.26 2.33
C -1.72 -1.33 1.30
O -1.48 -0.35 0.39
H 1.69 -0.52 -2.73
H 1.44 -0.82 -1.01
H 2.52 0.47 -1.53
H -0.51 0.44 -2.03
H 0.58 1.74 -2.49
H -1.00 2.39 -0.36
H 0.83 0.23 2.62
H -0.80 -1.91 3.18
H -2.54 -1.99 1.07

17
CC[P@H]c1ccco1 conformer 2, 1.7 kJ/mol
C 1.54 -0.39 -2.70
C 0.78 0.20 -1.52
P -0.36 -1.05 -0.78
C -0.75 -0.27 0.80
C -1.95 0.01 1.37
C -1.69 0.65 2.62
C -0.34 0.72 2.71
O 0.26 0.18 1.62
H 2.18 0.35 -3.16
H 0.86 -0.78 -3.45
H 2.18 -1.22 -2.37
H 0.16 1.04 -1.85
H 1.46 0.58 -0.76
H 0.65 -1.92 -0.29
H -2.91 -0.23 0.95
H -2.40 1.01 3.34
H 0.33 1.11 3.46

17
CC[P@H]c1ccco1 conformer 3, 2.7 kJ/mol
C 0.03 1.51 1.63
C -1.12 1.69 0.65
P -0.83 1.22 -1.11
C -0.06 -0.40 -0.97
C -0.55 -1.63 -1.27
C 0.47 -2.58 -0.96
C 1.52 -1.86 -0.50
O 1.23 -0.53 -0.49
H 0.31 0.46 1.71
H -0.24 1.87 2.62
H 0.91 2.06 1.29
H -1.99 1.11 0.98
H -1.44 2.73 0.62
H 0.37 1.94 -1.29
H -1.53 -1.83 -1.68
H 0.43 -3.65 -1.07
H 2.50 -2.12 -0.16

17
CC[P@H]c1ccco1 conformer 4, 4.3 kJ/mol
C -1.69 -0.83 1.14
C -1.69 0.69 1.08
P -0.04 1.53 1.08
C 0.80 0.63 -0.24
C 1.71 -0.38 -0.29
C 2.03 -0.59 -1.66
C 1.29 0.31 -2.36
O 0.54 1.06 -1.52
H -2.70 -1.22 1.13
H -1.19 -1.18 2.04
H -1.16 -1.24 0.28
H -2.23 1.11 1.93
H -2.21 1.05 0.19
H 0.56 0.76 2.11
H 2.09 -0.92 0.56
H 2.71 -1.31 -2.08
H 1.19 0.53 -3.40

COC(=O)n1c(F)nc2nnc(CCO)nc21

conformer	shape	energy above the lowest (kJ/mol)
1	C1-O2-C3-O4 0°; O2-C3-N5-C6 180°; N11-C12-C13-C14 11°; C12-C13-C14-O15 -67°; C13-C14-O15-H25 67°; hydrogen bond O15-H···N11 2.13 Å	0.0
2	C1-O2-C3-O4 -1°; O2-C3-N5-C6 175°; N11-C12-C13-C14 -143°; C12-C13-C14-O15 -71°; C13-C14-O15-H25 55°; hydrogen bond O15-H···N16 2.04 Å	0.3
3	C1-O2-C3-O4 0°; O2-C3-N5-C6 2°; N11-C12-C13-C14 -14°; C12-C13-C14-O15 67°; C13-C14-O15-H25 -65°; hydrogen bond O15-H···N11 2.12 Å	3.1
4	C1-O2-C3-O4 0°; O2-C3-N5-C6 2°; N11-C12-C13-C14 151°; C12-C13-C14-O15 72°; C13-C14-O15-H25 -65°; hydrogen bond O15-H···N16 2.14 Å	3.6

C=CNC(=O)NC

conformer	shape	energy above the lowest (kJ/mol)
1	C1-C2-N3-C4 174°; C2-N3-C4-O5 1°; N3-C4-N6-C7 -172°	0.0
2	C1-C2-N3-C4 180°; C2-N3-C4-O5 0°; N3-C4-N6-C7 2°	4.0
3	C1-C2-N3-C4 175°; C2-N3-C4-O5 165°; N3-C4-N6-C7 -174°	4.4
4	C1-C2-N3-C4 -16°; C2-N3-C4-O5 169°; N3-C4-N6-C7 -170°	8.1
5	C1-C2-N3-C4 4°; C2-N3-C4-O5 0°; N3-C4-N6-C7 172°	10.2

15
C=CNC(=O)NC conformer 1, 0.0 kJ/mol
C -0.76 0.92 2.98
C -0.39 1.05 1.70
N -0.20 -0.01 0.83
C 0.07 0.18 -0.51
O 0.17 1.29 -1.01
N 0.19 -0.98 -1.23
C 0.65 -0.89 -2.60
H -0.96 -0.04 3.42
H -0.88 1.80 3.59
H -0.19 2.01 1.24
H -0.43 -0.94 1.15
H 0.46 -1.80 -0.72
H 1.69 -0.56 -2.67
H 0.55 -1.86 -3.06
H 0.03 -0.17 -3.13

15
C=CNC(=O)NC conformer 2, 4.0 kJ/mol
C 0.85 2.42 -1.29
C 0.23 1.86 -0.25
N 0.06 0.49 -0.08
C -0.58 -0.02 1.03
O -1.02 0.68 1.92
N -0.67 -1.38 1.04
C -0.15 -2.29 0.05
H 1.27 1.83 -2.09
H 0.95 3.49 -1.34
H -0.18 2.44 0.57
H 0.41 -0.12 -0.79
H -1.12 -1.75 1.86
H -0.61 -2.13 -0.93
H -0.37 -3.31 0.36
H 0.93 -2.21 -0.05

15
C=CNC(=O)NC conformer 3, 4.4 kJ/mol
C 1.08 -0.60 2.74
C 0.77 -0.21 1.51
N 0.18 -1.02 0.55
C -0.24 -0.66 -0.71
O -0.49 -1.50 -1.56
N -0.34 0.69 -0.94
C -0.91 1.11 -2.21
H 0.87 -1.60 3.10
H 1.58 0.08 3.41
H 1.01 0.79 1.17
H 0.18 -2.02 0.69
H -0.52 1.27 -0.15
H -1.98 0.89 -2.28
H -0.76 2.18 -2.31
H -0.40 0.60 -3.02

15
C=CNC(=O)NC conformer 4, 8.1 kJ/mol
C -0.71 -2.06 0.61
C -1.47 -1.01 0.93
N -1.43 0.29 0.44
C -0.45 0.96 -0.28
O -0.70 2.04 -0.80
N 0.77 0.36 -0.36
C 1.87 1.13 -0.90
H 0.05 -2.05 -0.16
H -0.89 -3.00 1.12
H -2.24 -1.14 1.67
H -2.25 0.85 0.55
H 0.97 -0.33 0.34
H 2.73 0.47 -1.01
H 1.60 1.51 -1.88
H 2.14 1.98 -0.27

CCCC(=O)O[C@H](C)COC

conformer	shape	energy above the lowest (kJ/mol)
1	C1-C2-C3-C4 -69°; C2-C3-C4-O5 -17°; C3-C4-O6-C7 177°; C4-O6-C7-C8 -82°; O6-C7-C9-O10 -177°	0.0
2	C1-C2-C3-C4 69°; C2-C3-C4-O5 19°; C3-C4-O6-C7 -179°; C4-O6-C7-C8 -83°; O6-C7-C9-O10 -177°	0.0
3	C1-C2-C3-C4 -69°; C2-C3-C4-O5 -17°; C3-C4-O6-C7 179°; C4-O6-C7-C8 -84°; O6-C7-C9-O10 -69°	0.3
4	C1-C2-C3-C4 180°; C2-C3-C4-O5 0°; C3-C4-O6-C7 -173°; C4-O6-C7-C8 -143°; O6-C7-C9-O10 -58°	0.3
5	C1-C2-C3-C4 -68°; C2-C3-C4-O5 -24°; C3-C4-O6-C7 178°; C4-O6-C7-C8 -157°; O6-C7-C9-O10 66°	0.3

CP(C)[C@H]1CS[C@@H](/N=N/[C@H]2CCCCSC2)C1

conformer	shape	energy above the lowest (kJ/mol)
1	C1-P2-C4-C5 51°; S6-C7-N8-N9 -111°; N8-N9-C10-C11 125°	0.0
2	C1-P2-C4-C5 171°; S6-C7-N8-N9 -119°; N8-N9-C10-C11 -36°	0.4
3	C1-P2-C4-C5 172°; S6-C7-N8-N9 -111°; N8-N9-C10-C11 116°	1.2
4	C1-P2-C4-C5 -78°; S6-C7-N8-N9 -114°; N8-N9-C10-C11 -52°	5.8
5	C1-P2-C4-C5 51°; S6-C7-N8-N9 -112°; N8-N9-C10-C11 106°	8.0

CP(C)[C@H]1CS[C@@H](/N=N/[C@@H]2CCCCSC2)C1

conformer	shape	energy above the lowest (kJ/mol)
1	C1-P2-C4-C5 171°; S6-C7-N8-N9 -117°; N8-N9-C10-C11 -125°	0.0
2	C1-P2-C4-C5 170°; S6-C7-N8-N9 -118°; N8-N9-C10-C11 113°	4.1
3	C1-P2-C4-C5 -81°; S6-C7-N8-N9 -109°; N8-N9-C10-C11 -108°	4.8
4	C1-P2-C4-C5 -81°; S6-C7-N8-N9 -116°; N8-N9-C10-C11 -128°	5.2
5	C1-P2-C4-C5 70°; S6-C7-N8-N9 -107°; N8-N9-C10-C11 -94°	6.9